Bond dissociation enthalpies of COCC(C)CC1CC1 (calculated, isolated molecules, 298.15 K, machine-learned potential, ±0.5 kcal/mol):

| bond | radicals formed | bond dissociation enthalpy (kcal/mol) |
| --- | --- | --- |
| C-H | COCC(C)CC1[CH]C1 + hydrogen atom, [H] | 108.6 |
| C-H | COCC(C)C[C]1CC1 + hydrogen atom, [H] | 106.1 |
| C-H | [CH2]C(COC)CC1CC1 + hydrogen atom, [H] | 102.0 |
| C-C | [CH2]C(C)COC + [CH]1CC1 | 98.7 |
| C-H | COCC(C)[CH]C1CC1 + hydrogen atom, [H] | 97.8 |
| C-H | COC[C](C)CC1CC1 + hydrogen atom, [H] | 97.7 |
| C-H | [CH2]OCC(C)CC1CC1 + hydrogen atom, [H] | 96.5 |
| C-H | CO[CH]C(C)CC1CC1 + hydrogen atom, [H] | 95.6 |
| C-C | COC[CH]CC1CC1 + methyl radical, [CH3] | 89.6 |
| C-O | methoxy radical, C[O] + [CH2]C(C)CC1CC1 | 86.8 |
| C-C | C[CH]COC + [CH2]C1CC1 | 86.4 |
| C-C | [CH2]OC + C[CH]CC1CC1 | 85.7 |
| C-O | methyl radical, [CH3] + CC(C[O])CC1CC1 | 83.6 |